## Computed bond dissociation enthalpies of COC(=O)CSCC#N (isolated molecules, 298.15 K, ±0.5 kcal/mol)

bond	radicals formed	bond dissociation enthalpy (kcal/mol)
C-C	[CH2]SCC(=O)OC + [C]#N	112.0
C-H	[CH2]OC(=O)CSCC#N + hydrogen atom, [H]	100.0
C-O	methoxy radical, C[O] + N#CCSC[C]=O	99.9
C-O	methyl radical, [CH3] + N#CCSCC([O])=O	88.8
C-H	COC(=O)[CH]SCC#N + hydrogen atom, [H]	88.3
C-C	CO[C]=O + [CH2]SCC#N	86.8
C-H	COC(=O)CS[CH]C#N + hydrogen atom, [H]	86.3
C-S	[CH2]C(=O)OC + N#CC[S]	71.6
C-S	COC(=O)C[S] + [CH2]C#N	66.7